Tautomeric equilibria, computed (isolated molecules, 298.15 K, ±1.5 to 4 kJ/mol)

{"tautomer_a": "CN(CC(=O)C1CCCNC1)C1(CCO)CCCSC1", "tautomer_b": "CN(CC(O)=C1CCCNC1)C1(CCO)CCCSC1", "delta_h_a_to_b_kj_per_mol": 46.9, "delta_g_a_to_b_kj_per_mol": 49.1, "b_at_equilibrium": "<1"}
{"tautomer_a": "CN(CC(=O)C1CCCNC1)C1(CCO)CCCSC1", "tautomer_b": "CN(C=C(O)C1CCCNC1)C1(CCO)CCCSC1", "delta_h_a_to_b_kj_per_mol": 54.7, "delta_g_a_to_b_kj_per_mol": 53.7, "b_at_equilibrium": "<1"}
{"tautomer_a": "Nc1ncccc1C1CC1", "tautomer_b": "N=c1[nH]cccc1C1CC1", "delta_h_a_to_b_kj_per_mol": 70.4, "delta_g_a_to_b_kj_per_mol": 71.1, "b_at_equilibrium": "<1"}
{"tautomer_a": "CC(=O)CNS(=O)(=O)CC1CC1", "tautomer_b": "CC(O)=CNS(=O)(=O)CC1CC1", "delta_h_a_to_b_kj_per_mol": 29.9, "delta_g_a_to_b_kj_per_mol": 33.7, "b_at_equilibrium": "<1"}
{"tautomer_a": "CC(=O)CNS(=O)(=O)CC1CC1", "tautomer_b": "C=C(O)CNS(=O)(=O)CC1CC1", "delta_h_a_to_b_kj_per_mol": 46.7, "delta_g_a_to_b_kj_per_mol": 51.1, "b_at_equilibrium": "<1"}
{"tautomer_a": "CC(=O)NCCCCCN", "tautomer_b": "C=C(O)NCCCCCN", "delta_h_a_to_b_kj_per_mol": 106.3, "delta_g_a_to_b_kj_per_mol": 106.1, "b_at_equilibrium": "<1"}
{"tautomer_a": "CC(=O)NCCCCCN", "tautomer_b": "CC(O)=NCCCCCN", "delta_h_a_to_b_kj_per_mol": 56.7, "delta_g_a_to_b_kj_per_mol": 53.7, "b_at_equilibrium": "<1"}
{"tautomer_a": "C=CCC=C[N+](=O)[O-]", "tautomer_b": "C=CCC=C=[N+]([O-])O", "delta_h_a_to_b_kj_per_mol": 159.7, "delta_g_a_to_b_kj_per_mol": 156.6, "b_at_equilibrium": "<1"}